Deprotonation enthalpies (computed, gas phase, 298.15 K, ±0.02 eV)

CC(C)c1cc(-c2ccccc2)oc1CO:

| ion formed | atom | deprotonation enthalpy (eV) |
| --- | --- | --- |
| CC(C)c1cc(-c2ccccc2)oc1C[O-] | O | 15.811 |

CC(C)c1cc(Br)oc1N:

| ion formed | atom | deprotonation enthalpy (eV) |
| --- | --- | --- |
| CC(C)c1cc(Br)oc1[NH-] | N | 15.371 |

CC(C)c1cc(Br)oc1S(C)(=O)=O:

| ion formed | atom | deprotonation enthalpy (eV) |
| --- | --- | --- |
| [CH2-]S(=O)(=O)c1oc(Br)cc1C(C)C | C | 15.510 |